Vibrations (computed, gas phase, harmonic):

C=C(CO/C=C\CC(=O)O)[N+](=O)[O-], C7H9NO5:

Frequencies (harmonic, cm-1): 25, 35, 50, 54, 65, 92, 163, 201, 242, 315, 360, 380, 415, 428, 488, 534, 570, 616, 647, 659, 718, 743, 760, 840, 881, 897, 935, 937, 954, 965, 991, 1051, 1091, 1160, 1171, 1219, 1247, 1277, 1313, 1326, 1377, 1384, 1401, 1428, 1438, 1481, 1496, 1589, 1717, 1726, 1822, 3053, 3082, 3128, 3142, 3165, 3175, 3208, 3282, 3768
Zero-point energy: 103.9 kcal/mol
Entropy at 298.15 K (vibrations below 60 cm^-1 counted as 60): 485.8 J/(mol K)
Rotational constants (GHz): 1.902, 0.339, 0.301

C=C(CO/C=C\CC(=O)O)c1ccc(Cl)cc1, C13H13ClO3:

Frequencies (harmonic, cm-1): 7, 24, 28, 63, 82, 89, 101, 123, 169, 182, 231, 269, 291, 315, 341, 413, 419, 441, 470, 478, 510, 525, 585, 623, 630, 642, 682, 703, 725, 745, 754, 784, 839, 853, 888, 921, 932, 958, 966, 978, 983, 1008, 1026, 1032, 1084, 1117, 1130, 1139, 1156, 1164, 1204, 1241, 1259, 1272, 1298, 1312, 1327, 1348, 1393, 1405, 1427, 1429, 1461, 1468, 1517, 1533, 1610, 1643, 1687, 1715, 1813, 3010, 3062, 3066, 3112, 3153, 3166, 3192, 3202, 3213, 3216, 3227, 3243, 3752
Zero-point energy: 146.7 kcal/mol
Entropy at 298.15 K (vibrations below 60 cm^-1 counted as 60): 546.2 J/(mol K)
Rotational constants (GHz): 0.584, 0.318, 0.228

C=C(CO/C=C\CC(=O)O)c1ccco1, C11H12O4:

Frequencies (harmonic, cm-1): 1, 16, 29, 48, 54, 83, 126, 159, 177, 220, 258, 350, 370, 429, 468, 477, 523, 578, 599, 606, 623, 652, 673, 726, 738, 750, 764, 832, 884, 897, 900, 923, 925, 929, 952, 968, 981, 1032, 1044, 1102, 1109, 1134, 1154, 1161, 1206, 1224, 1256, 1260, 1299, 1316, 1359, 1389, 1400, 1434, 1441, 1452, 1461, 1503, 1532, 1607, 1686, 1729, 1821, 3031, 3040, 3099, 3110, 3157, 3175, 3224, 3253, 3262, 3273, 3292, 3774
Zero-point energy: 133.7 kcal/mol
Entropy at 298.15 K (vibrations below 60 cm^-1 counted as 60): 515.7 J/(mol K)
Rotational constants (GHz): 1.096, 0.260, 0.228

C=C(CO/C=C\CC(C)=O)c1ccc(C)cc1, C15H18O2:

Frequencies (harmonic, cm-1): 19, 33, 34, 38, 59, 64, 86, 104, 140, 149, 176, 198, 216, 280, 343, 360, 365, 372, 411, 456, 475, 490, 496, 528, 607, 613, 649, 677, 685, 731, 749, 752, 821, 822, 843, 851, 905, 929, 934, 945, 960, 964, 985, 991, 1009, 1036, 1038, 1047, 1064, 1104, 1129, 1138, 1149, 1186, 1208, 1246, 1258, 1273, 1304, 1309, 1313, 1338, 1353, 1386, 1392, 1418, 1428, 1435, 1457, 1464, 1478, 1484, 1497, 1499, 1506, 1556, 1612, 1662, 1684, 1717, 1771, 3035, 3037, 3040, 3064, 3105, 3106, 3112, 3126, 3129, 3148, 3158, 3165, 3171, 3172, 3191, 3196, 3203, 3238
Zero-point energy: 183.9 kcal/mol
Entropy at 298.15 K (vibrations below 60 cm^-1 counted as 60): 572.7 J/(mol K)
Rotational constants (GHz): 0.512, 0.402, 0.261

C=C(CO/C=C\CC(C)=O)c1ccc(Cl)cc1, C14H15ClO2:

Frequencies (harmonic, cm-1): 26, 35, 38, 48, 76, 87, 99, 108, 142, 167, 200, 219, 275, 306, 326, 338, 382, 413, 433, 446, 464, 505, 511, 601, 604, 626, 642, 672, 722, 752, 768, 780, 839, 852, 854, 860, 932, 941, 942, 956, 965, 976, 982, 1033, 1040, 1042, 1100, 1115, 1125, 1130, 1147, 1189, 1200, 1222, 1260, 1293, 1304, 1324, 1347, 1348, 1380, 1396, 1425, 1429, 1452, 1458, 1474, 1483, 1500, 1531, 1610, 1642, 1690, 1724, 1772, 3016, 3026, 3043, 3070, 3100, 3114, 3144, 3146, 3161, 3189, 3196, 3208, 3212, 3215, 3238
Zero-point energy: 160.4 kcal/mol
Entropy at 298.15 K (vibrations below 60 cm^-1 counted as 60): 559.8 J/(mol K)
Rotational constants (GHz): 0.558, 0.351, 0.259

C=C(CO/C=C\CC(C)=O)c1ccc(N)cc1, C14H17NO2:

Frequencies (harmonic, cm-1): 27, 46, 50, 52, 84, 96, 110, 115, 152, 179, 207, 226, 291, 293, 333, 356, 375, 385, 414, 449, 474, 480, 506, 518, 603, 625, 636, 650, 674, 700, 726, 762, 771, 829, 844, 850, 853, 859, 923, 940, 941, 953, 957, 972, 976, 1032, 1039, 1041, 1094, 1097, 1128, 1147, 1148, 1188, 1202, 1222, 1259, 1301, 1306, 1312, 1348, 1350, 1356, 1380, 1397, 1428, 1448, 1455, 1466, 1475, 1485, 1500, 1558, 1624, 1655, 1672, 1688, 1723, 1771, 3014, 3023, 3042, 3071, 3099, 3116, 3141, 3145, 3157, 3170, 3173, 3191, 3196, 3206, 3236, 3564, 3666
Zero-point energy: 176.9 kcal/mol
Entropy at 298.15 K (vibrations below 60 cm^-1 counted as 60): 556.2 J/(mol K)
Rotational constants (GHz): 0.582, 0.444, 0.314